Reaction enthalpies from bond strengths, calculated (gas phase, 298.15 K, bond dissociation enthalpies in kJ/mol, ±2 kJ/mol)

N#CC1CCN(C=O)C1 + [H][H] → N#CC1CCNC1 + C=O: ΔH 59.4 kJ/mol
  broken: N-C in N#CC1CCN(C=O)C1 378.8, H-H in [H][H] 435.4
  formed: N-H in N#CC1CCNC1 386.3, C-H in C=O 368.5